## Geometry of C[C@H](NN)[C@H]1N[C@@H](Br)[C@H](F)C[C@H]1C(=O)[C@H]1CCCS[C@@H]1F, C13H22BrF2N3OS, calculated (isolated molecules, Å, at the energy minimum)

43
C13H22BrF2N3OS
H 1.00 -1.67 1.75
C -2.07 -0.47 2.59
H 0.71 -4.13 2.67
H -0.47 2.89 -1.00
C -0.16 0.58 0.70
H -2.46 -1.77 1.10
H -0.97 -2.96 2.06
C 1.20 1.53 -1.32
N -1.91 -0.96 1.32
H 0.86 -0.30 -2.39
H 0.61 -2.56 -1.15
C 0.37 -1.99 0.91
C 0.57 1.33 -3.77
C 0.60 2.93 -1.22
H 1.62 1.36 -4.07
N -0.39 -3.19 1.26
C 1.18 0.87 0.05
N 0.51 -4.23 1.68
H 0.08 3.16 -4.83
F 1.21 3.62 -0.20
Br -1.16 -1.60 4.14
H 2.25 1.64 -1.59
S 0.85 3.89 -2.74
C -0.01 2.73 -3.83
C -0.10 1.01 2.17
O 2.22 0.62 0.63
C -1.46 0.90 2.80
H -3.09 -0.54 2.93
H -1.07 2.72 -3.58
H 0.04 0.69 -4.49
H 1.90 -1.49 -0.55
H 0.04 -5.11 1.55
H 1.85 -3.18 -0.06
C 1.24 -2.31 -0.29
C -0.66 -0.88 0.57
H -1.45 1.15 3.85
H -0.92 1.18 0.21
H 0.61 0.39 2.72
C 0.46 0.71 -2.38
F -2.32 1.81 2.17
H -0.95 -1.05 -0.47
H 0.24 2.04 2.23
H -0.60 0.63 -2.11

Rotational constants (GHz): 0.425, 0.127, 0.110